## Computed conformers (gas phase, atoms numbered as in the SMILES, hydrogens last, ±0.1 kcal/mol)

### N#C[C@H]1CO[C@@H](C(=O)O)C1

| conformer | shape | relative energy (kcal/mol) |
| --- | --- | --- |
| 1 | O5-C6-C7-O8 18°; C6-C7-O9-H15 -177° | 0.00 |
| 2 | O5-C6-C7-O8 180°; C6-C7-O9-H15 -2°; hydrogen bond O9-H···O5 1.94 Å | 0.21 |
| 3 | O5-C6-C7-O8 179°; C6-C7-O9-H15 3°; hydrogen bond O9-H···O5 1.94 Å | 0.35 |
| 4 | O5-C6-C7-O8 -144°; C6-C7-O9-H15 178° | 0.37 |
| 5 | O5-C6-C7-O8 -170°; C6-C7-O9-H15 176° | 0.93 |

### C=C[C@H](C[C@@H](C=C)C(C)C)c1ccncc1

| conformer | shape | relative energy (kcal/mol) |
| --- | --- | --- |
| 1 | C1-C2-C3-C4 -116°; C2-C3-C4-C5 -178°; C3-C4-C5-C6 180°; C4-C5-C6-C7 -117°; C4-C5-C8-C9 -59° | 0.00 |
| 2 | C1-C2-C3-C4 -120°; C2-C3-C4-C5 67°; C3-C4-C5-C6 61°; C4-C5-C6-C7 -118°; C4-C5-C8-C9 55° | 0.16 |
| 3 | C1-C2-C3-C4 8°; C2-C3-C4-C5 72°; C3-C4-C5-C6 73°; C4-C5-C6-C7 -118°; C4-C5-C8-C9 -63° | 0.26 |
| 4 | C1-C2-C3-C4 -117°; C2-C3-C4-C5 67°; C3-C4-C5-C6 68°; C4-C5-C6-C7 -122°; C4-C5-C8-C9 71° | 0.35 |
| 5 | C1-C2-C3-C4 -116°; C2-C3-C4-C5 166°; C3-C4-C5-C6 70°; C4-C5-C6-C7 -129°; C4-C5-C8-C9 169° | 1.47 |

### C=C[C@@H](C[C@@H](C=C)C(C)C)c1ccncc1

| conformer | shape | relative energy (kcal/mol) |
| --- | --- | --- |
| 1 | C1-C2-C3-C4 -3°; C2-C3-C4-C5 -176°; C3-C4-C5-C6 65°; C4-C5-C6-C7 -126°; C4-C5-C8-C9 169° | 0.00 |
| 2 | C1-C2-C3-C4 -129°; C2-C3-C4-C5 -175°; C3-C4-C5-C6 71°; C4-C5-C6-C7 13°; C4-C5-C8-C9 -55° | 1.26 |
| 3 | C1-C2-C3-C4 -1°; C2-C3-C4-C5 179°; C3-C4-C5-C6 59°; C4-C5-C6-C7 31°; C4-C5-C8-C9 179° | 1.98 |
| 4 | C1-C2-C3-C4 -16°; C2-C3-C4-C5 -66°; C3-C4-C5-C6 -179°; C4-C5-C6-C7 -115°; C4-C5-C8-C9 -56° | 2.02 |
| 5 | C1-C2-C3-C4 -128°; C2-C3-C4-C5 -151°; C3-C4-C5-C6 170°; C4-C5-C6-C7 -120°; C4-C5-C8-C9 169° | 2.72 |

### CC(=O)N[C@]1(N)C[C@]2(C)NCN[C@@]2(NC(=O)c2ccccc2)N1

| conformer | shape | relative energy (kcal/mol) |
| --- | --- | --- |
| 1 | C1-C2-N4-C5 176°; C2-N4-C5-N6 62°; N4-C5-N6-H28 66°; N12-C13-N14-C15 99°; C13-N14-C15-O16 -1°; hydrogen bond N4-H···O16 2.20 Å; hydrogen bond N6-H···O3 2.28 Å; hydrogen bond N23-H···O16 2.12 Å | 0.00 |
| 2 | C1-C2-N4-C5 179°; C2-N4-C5-N6 64°; N4-C5-N6-H28 53°; N12-C13-N14-C15 59°; C13-N14-C15-O16 2°; hydrogen bond N12-H···O16 2.24 Å | 1.01 |
| 3 | C1-C2-N4-C5 -170°; C2-N4-C5-N6 -65°; N4-C5-N6-H28 -46°; N12-C13-N14-C15 81°; C13-N14-C15-O16 2°; hydrogen bond N23-H···O16 2.26 Å | 1.80 |
| 4 | C1-C2-N4-C5 176°; C2-N4-C5-N6 62°; N4-C5-N6-H28 -52°; N12-C13-N14-C15 97°; C13-N14-C15-O16 12°; hydrogen bond N4-H···O16 2.07 Å; hydrogen bond N6-H···O3 2.25 Å; hydrogen bond N23-H···O16 2.07 Å | 3.91 |

### CC(=O)N[C@]1(N)C[C@@]2(C)NCN[C@]2(NC(=O)c2ccccc2)N1

| conformer | shape | relative energy (kcal/mol) |
| --- | --- | --- |
| 1 | C1-C2-N4-C5 -173°; C2-N4-C5-N6 58°; N4-C5-N6-H28 -174°; N12-C13-N14-C15 -68°; C13-N14-C15-O16 -8°; hydrogen bond N6-H···O3 2.22 Å | 0.00 |
| 2 | C1-C2-N4-C5 175°; C2-N4-C5-N6 59°; N4-C5-N6-H28 -63°; N12-C13-N14-C15 10°; C13-N14-C15-O16 0°; hydrogen bond N6-H···O3 2.22 Å; hydrogen bond N12-H···O16 2.16 Å; hydrogen bond N14-H···N6 2.05 Å | 0.69 |
| 3 | C1-C2-N4-C5 -178°; C2-N4-C5-N6 58°; N4-C5-N6-H28 55°; N12-C13-N14-C15 -83°; C13-N14-C15-O16 2°; hydrogen bond N6-H···O3 2.27 Å; hydrogen bond N23-H···O16 2.12 Å | 0.72 |
| 4 | C1-C2-N4-C5 -166°; C2-N4-C5-N6 -64°; N4-C5-N6-H28 53°; N12-C13-N14-C15 7°; C13-N14-C15-O16 4°; hydrogen bond N6-H···O3 2.14 Å; hydrogen bond N12-H···O16 2.19 Å; hydrogen bond N14-H···N6 2.03 Å | 2.51 |

### CC(=O)NCC(=S)OC[S@](C)=O

| conformer | shape | relative energy (kcal/mol) |
| --- | --- | --- |
| 1 | C1-C2-N4-C5 162°; C2-N4-C5-C6 -76°; N4-C5-C6-S7 -165°; C5-C6-O8-C9 178°; C6-O8-C9-S10 -167° | 0.00 |
| 2 | C1-C2-N4-C5 173°; C2-N4-C5-C6 -114°; N4-C5-C6-S7 -123°; C5-C6-O8-C9 -154°; C6-O8-C9-S10 97°; hydrogen bond N4-H···O12 2.21 Å | 0.28 |
| 3 | C1-C2-N4-C5 -177°; C2-N4-C5-C6 161°; N4-C5-C6-S7 2°; C5-C6-O8-C9 -178°; C6-O8-C9-S10 173° | 2.45 |
| 4 | C1-C2-N4-C5 180°; C2-N4-C5-C6 -176°; N4-C5-C6-S7 0°; C5-C6-O8-C9 178°; C6-O8-C9-S10 -173° | 2.51 |
| 5 | C1-C2-N4-C5 -178°; C2-N4-C5-C6 153°; N4-C5-C6-S7 -110°; C5-C6-O8-C9 -160°; C6-O8-C9-S10 73°; hydrogen bond N4-H···O12 2.14 Å | 2.90 |